Relaxed molecules: calculated positions (Å); atoms in the order of the SMILES, hydrogens last

atom	x (Å)	y (Å)	z (Å)
O1	2.690	-1.590	0.282
C2	1.568	-1.881	0.603
C3	1.193	-3.178	1.270
F4	2.285	-3.972	1.473
N5	0.404	-1.080	0.418
C6	0.623	0.061	-0.128
C7	-0.437	0.995	-0.387
C8	-0.307	2.240	-0.963
C9	-1.542	2.915	-1.081
C10	-2.582	2.166	-0.594
S11	-2.075	0.650	0.007
H12	0.471	-3.700	0.640
H13	0.717	-2.956	2.226
H14	1.633	0.362	-0.417
H15	0.646	2.638	-1.281
H16	-1.663	3.900	-1.504
H17	-3.625	2.433	-0.564

Bonds of each atom but hydrogen, with their lengths:
O1: C2 1.203
C2: O1 1.203, C3 1.506, N5 1.425
C3: C2 1.506, F4 1.365, H12 1.091, H13 1.091
F4: C3 1.365
N5: C2 1.425, C6 1.284
C6: N5 1.284, C7 1.436, H14 1.093
C7: C6 1.436, C8 1.378, S11 1.720
C8: C7 1.378, C9 1.412, H15 1.081
C9: C8 1.412, C10 1.371, H16 1.079
C10: C9 1.371, S11 1.708, H17 1.077
S11: C7 1.720, C10 1.708

Double bonds: O1=C2, N5=C6
Aromatic bonds: C7:C8, C7:S11, C8:C9, C9:C10, C10:S11

SMILES: O=C(CF)/N=C/c1cccs1

atom	x (Å)	y (Å)	z (Å)
C1	-1.501	0.768	0.352
C2	-0.412	-0.223	0.084
C3	0.893	0.049	-0.055
C4	1.485	1.392	0.026
O5	0.913	2.453	0.104
O6	2.836	1.316	-0.008
C7	-0.907	-1.640	-0.036
O8	0.056	-2.595	-0.416
H9	-1.121	1.692	0.770
H10	-2.018	1.008	-0.580
H11	-2.240	0.330	1.025
H12	1.589	-0.762	-0.212
H13	3.152	2.227	0.043
H14	-1.765	-1.645	-0.719
H15	-1.283	-1.956	0.938
H16	0.322	-2.414	-1.318

Bonds of each atom but hydrogen, with their lengths:
C1: C2 1.497, H9 1.083, H10 1.092, H11 1.091
C2: C1 1.497, C3 1.340, C7 1.506
C3: C2 1.340, C4 1.470, H12 1.080
C4: C3 1.470, O5 1.208, O6 1.354
O5: C4 1.208
O6: C4 1.354, H13 0.966
C7: C2 1.506, O8 1.408, H14 1.097, H15 1.091
O8: C7 1.408, H16 0.958

Double bonds: C2=C3, C4=O5

SMILES: C/C(=C\C(=O)O)CO

atom	x (Å)	y (Å)	z (Å)
N1	0.676	-0.480	1.722
C2	-0.486	-0.704	0.864
C3	-0.338	0.140	-0.365
C4	0.827	-0.112	-1.230
O5	1.067	0.525	-2.244
N6	-1.228	1.058	-0.559
O7	-1.097	1.852	-1.651
H8	0.690	-1.139	2.488
H9	0.636	0.446	2.123
H10	-0.494	-1.758	0.582
H11	-1.451	-0.473	1.319
H12	1.487	-0.930	-0.914
H13	-0.290	1.574	-2.135

Bonds of each atom but hydrogen, with their lengths:
N1: C2 1.462, H8 1.011, H9 1.010
C2: N1 1.462, C3 1.498, H10 1.091, H11 1.092
C3: C2 1.498, C4 1.473, N6 1.293
C4: C3 1.473, O5 1.221, H12 1.098
O5: C4 1.221
N6: C3 1.293, O7 1.356
O7: N6 1.356, H13 0.981

Double bonds: C3=N6, C4=O5

SMILES: NC/C(C=O)=N/O

atom	x (Å)	y (Å)	z (Å)
N1	-0.252	-1.520	4.092
C2	0.045	-1.208	2.767
C3	0.981	-0.218	2.461
C4	1.229	0.127	1.140
C5	0.549	-0.494	0.099
C6	0.770	-0.065	-1.321
F7	0.689	-1.157	-2.174
C8	-0.277	0.934	-1.740
O9	0.066	1.405	-3.051
C10	-0.790	2.288	-3.571
F11	-0.356	2.639	-4.766
F12	-2.027	1.794	-3.700
F13	-0.902	3.395	-2.824
C14	-0.386	-1.482	0.404
C15	-0.634	-1.838	1.721
H16	-0.626	-2.443	4.233
H17	0.486	-1.316	4.746
H18	1.517	0.276	3.260
H19	1.968	0.888	0.922
H20	1.763	0.370	-1.448
H21	-0.288	1.768	-1.038
H22	-1.256	0.455	-1.760
H23	-0.909	-1.987	-0.396
H24	-1.359	-2.610	1.943

Bonds of each atom but hydrogen, with their lengths:
N1: C2 1.393, H16 1.006, H17 1.007
C2: N1 1.393, C3 1.396, C15 1.397
C3: C2 1.396, C4 1.388, H18 1.082
C4: C3 1.388, C5 1.390, H19 1.083
C5: C4 1.390, C6 1.500, C14 1.394
C6: C5 1.500, F7 1.388, C8 1.507, H20 1.092
F7: C6 1.388
C8: C6 1.507, O9 1.435, H21 1.090, H22 1.090
O9: C8 1.435, C10 1.335
C10: O9 1.335, F11 1.319, F12 1.338, F13 1.340
F11: C10 1.319
F12: C10 1.338
F13: C10 1.340
C14: C5 1.394, C15 1.387, H23 1.081
C15: C2 1.397, C14 1.387, H24 1.082

Aromatic bonds: C2:C3, C2:C15, C3:C4, C4:C5, C5:C14, C14:C15

SMILES: Nc1ccc([C@@H](F)COC(F)(F)F)cc1

atom	x (Å)	y (Å)	z (Å)
C1	-1.155	-1.633	-0.828
C2	0.121	-0.789	-0.842
C3	0.179	0.008	-2.146
C4	1.310	-1.754	-0.807
C5	0.151	0.133	0.406
C6	1.460	0.916	0.536
N7	1.427	1.789	1.708
C8	-1.044	1.102	0.478
C9	-1.931	0.879	1.670
F10	-2.914	1.788	1.720
F11	-2.519	-0.329	1.649
F12	-1.267	0.956	2.832
H13	-2.055	-1.023	-0.882
H14	-1.159	-2.307	-1.685
H15	-1.214	-2.233	0.080
H16	-0.652	0.708	-2.236
H17	0.122	-0.675	-2.994
H18	1.108	0.569	-2.237
H19	1.367	-2.271	0.153
H20	2.258	-1.249	-0.981
H21	1.194	-2.510	-1.585
H22	0.098	-0.537	1.272
H23	1.591	1.554	-0.340
H24	2.295	0.212	0.554
H25	1.313	1.245	2.553
H26	2.299	2.293	1.794
H27	-1.690	1.026	-0.394
H28	-0.693	2.129	0.553

Bonds of each atom but hydrogen, with their lengths:
C1: C2 1.530, H13 1.089, H14 1.090, H15 1.090
C2: C1 1.530, C3 1.529, C4 1.532, C5 1.552
C3: C2 1.529, H16 1.090, H17 1.090, H18 1.089
C4: C2 1.532, H19 1.092, H20 1.088, H21 1.091
C5: C2 1.552, C6 1.531, C8 1.540, H22 1.096
C6: C5 1.531, N7 1.462, H23 1.092, H24 1.092
N7: C6 1.462, H25 1.011, H26 1.011
C8: C5 1.540, C9 1.502, H27 1.088, H28 1.088
C9: C8 1.502, F10 1.340, F11 1.344, F12 1.341
F10: C9 1.340
F11: C9 1.344
F12: C9 1.341

SMILES: CC(C)(C)[C@@H](CN)CC(F)(F)F

atom	x (Å)	y (Å)	z (Å)
O1	2.921	-1.391	0.395
C2	2.018	-1.933	-0.183
O3	2.059	-3.207	-0.603
C4	0.693	-1.295	-0.492
N5	0.806	0.139	-0.335
C6	-0.410	0.836	-0.278
O7	-1.181	0.488	0.924
C8	-2.475	0.208	0.719
F9	-3.133	1.216	0.140
F10	-2.642	-0.860	-0.077
F11	-3.040	-0.053	1.881
C12	-0.156	2.332	-0.225
O13	-0.644	3.125	-0.979
O14	0.687	2.646	0.769
H15	2.916	-3.561	-0.334
H16	0.399	-1.550	-1.510
H17	-0.042	-1.747	0.184
H18	1.440	0.384	0.414
H19	-1.022	0.624	-1.152
H20	0.807	3.603	0.746

Bonds of each atom but hydrogen, with their lengths:
O1: C2 1.201
C2: O1 1.201, O3 1.342, C4 1.503
O3: C2 1.342, H15 0.965
C4: C2 1.503, N5 1.447, H16 1.090, H17 1.096
N5: C4 1.447, C6 1.403, H18 1.011
C6: N5 1.403, O7 1.470, C12 1.518, H19 1.088
O7: C6 1.470, C8 1.340
C8: O7 1.340, F9 1.336, F10 1.342, F11 1.318
F9: C8 1.336
F10: C8 1.342
F11: C8 1.318
C12: C6 1.518, O13 1.198, O14 1.341
O13: C12 1.198
O14: C12 1.341, H20 0.965

Double bonds: O1=C2, C12=O13

SMILES: O=C(O)CN[C@@H](OC(F)(F)F)C(=O)O

atom	x (Å)	y (Å)	z (Å)
C1	1.428	-0.724	-2.976
C2	0.351	-0.188	-2.411
C3	-0.379	-0.755	-1.224
C4	0.239	-1.960	-0.666
C5	0.753	-2.945	-0.198
C6	1.356	-4.141	0.382
O7	-0.562	0.260	-0.225
C8	0.578	0.702	0.358
C9	0.576	1.722	1.225
C10	-0.591	2.442	1.603
C11	-1.571	3.067	1.933
C12	-2.763	3.815	2.319
H13	1.893	-0.260	-3.834
H14	1.860	-1.639	-2.597
H15	-0.078	0.731	-2.791
H16	-1.402	-0.992	-1.521
H17	0.798	-5.029	0.092
H18	2.385	-4.258	0.047
H19	1.355	-4.077	1.468
H20	1.489	0.181	0.097
H21	1.524	2.006	1.657
H22	-3.663	3.244	2.097
H23	-2.755	4.035	3.385
H24	-2.820	4.759	1.779

Bonds of each atom but hydrogen, with their lengths:
C1: C2 1.329, H13 1.081, H14 1.081
C2: C1 1.329, C3 1.504, H15 1.083
C3: C2 1.504, C4 1.465, O7 1.436, H16 1.091
C4: C3 1.465, C5 1.206
C5: C4 1.206, C6 1.460
C6: C5 1.460, H17 1.088, H18 1.088, H19 1.088
O7: C3 1.436, C8 1.355
C8: O7 1.355, C9 1.339, H20 1.081
C9: C8 1.339, C10 1.422, H21 1.080
C10: C9 1.422, C11 1.208
C11: C10 1.208, C12 1.459
C12: C11 1.459, H22 1.089, H23 1.088, H24 1.089

Double bonds: C1=C2, C8=C9
Triple bonds: C4#C5, C10#C11

SMILES: C=C[C@@H](C#CC)O/C=C\C#CC

atom	x (Å)	y (Å)	z (Å)
N1	-2.510	-2.360	-4.416
C2	-2.559	-1.744	-3.438
C3	-2.576	-0.977	-2.193
C4	-1.169	-0.766	-1.650
C5	-0.384	-2.009	-1.242
C6	0.668	-1.453	-0.278
C7	-0.106	-0.436	0.574
C8	0.708	0.638	1.235
C9	1.398	1.576	0.465
C10	2.164	2.562	1.070
C11	2.253	2.625	2.457
C12	1.566	1.699	3.233
C13	0.797	0.713	2.623
C14	-1.179	0.087	-0.385
O15	-1.938	0.998	-0.174
H16	-3.055	-0.015	-2.367
H17	-3.182	-1.515	-1.464
H18	-0.581	-0.204	-2.384
H19	-1.045	-2.705	-0.716
H20	0.045	-2.536	-2.091
H21	1.449	-0.936	-0.840
H22	1.147	-2.219	0.328
H23	-0.663	-0.981	1.344
H24	1.330	1.541	-0.615
H25	2.690	3.284	0.461
H26	2.850	3.393	2.929
H27	1.626	1.744	4.310
H28	0.258	-0.003	3.229

Bonds of each atom but hydrogen, with their lengths:
N1: C2 1.157
C2: N1 1.157, C3 1.462
C3: C2 1.462, C4 1.523, H16 1.089, H17 1.090
C4: C3 1.523, C5 1.526, C14 1.526, H18 1.096
C5: C4 1.526, C6 1.531, H19 1.095, H20 1.087
C6: C5 1.531, C7 1.536, H21 1.092, H22 1.088
C7: C6 1.536, C8 1.501, C14 1.531, H23 1.096
C8: C7 1.501, C9 1.396, C13 1.393
C9: C8 1.396, C10 1.387, H24 1.083
C10: C9 1.387, C11 1.391, H25 1.081
C11: C10 1.391, C12 1.390, H26 1.081
C12: C11 1.390, C13 1.391, H27 1.080
C13: C8 1.393, C12 1.391, H28 1.082
C14: C4 1.526, C7 1.531, O15 1.204
O15: C14 1.204

Double bond: C14=O15
Triple bond: N1#C2
Aromatic bonds: C8:C9, C8:C13, C9:C10, C10:C11, C11:C12, C12:C13

SMILES: N#CC[C@@H]1CC[C@@H](c2ccccc2)C1=O